**Calculated effects of one substituent (gas phase, 298.15 K, machine-learned potential, ±2 kJ/mol)**

Bond dissociation enthalpy:

substituent	molecule	product	bond dissociation enthalpy (kJ/mol)
formyl	O=CC(O)(O)CCC(=O)O	O=C[C](O)CCC(=O)O + [OH]	341.3
cyclobutyl	O=C(O)CCC(O)(O)C1CCC1	O=C(O)CC[C](O)C1CCC1 + [OH]	417.4
ethyl	CCC(O)(O)CCC(=O)O	CC[C](O)CCC(=O)O + [OH]	417.0
4-nitrophenyl	O=C(O)CCC(O)(O)c1ccc([N+](=O)[O-])cc1	O=C(O)CC[C](O)c1ccc([N+](=O)[O-])cc1 + [OH]	356.8
4-pyridyl	O=C(O)CCC(O)(O)c1ccncc1	O=C(O)CC[C](O)c1ccncc1 + [OH]	363.0
H	O=C(O)CCC(O)O	O=C(O)CC[CH]O + [OH]	411.5

Esterification with methanol with CO:

substituent	molecule	product	reaction enthalpy (kJ/mol)
cyanomethyl	N#CCNC(CF)C(=O)O	COC(=O)C(CF)NCC#N + O	-29.3
2-hydroxyethyl	O=C(O)C(CF)NCCO	COC(=O)C(CF)NCCO + O	-18.2
phenyl	O=C(O)C(CF)Nc1ccccc1	COC(=O)C(CF)Nc1ccccc1 + O	-21.1
nitro	O=C(O)C(CF)N[N+](=O)[O-]	COC(=O)C(CF)N[N+](=O)[O-] + O	-24.0
propynyl	CC#CNC(CF)C(=O)O	CC#CNC(CF)C(=O)OC + O	-22.6
H	NC(CF)C(=O)O	COC(=O)C(N)CF + O	-21.5